## Computed bond lengths and angles (gas phase, atoms numbered as in the SMILES, hydrogens last)

### CC(C)/C=C/c1cccs1

| bond | length (Å) |
| --- | --- |
| C1-C2 | 1.528 |
| C2-C3 | 1.528 |
| C2-C4 | 1.497 |
| C4=C5 | 1.338 |
| C5-C6 | 1.453 |
| C6:C7 | 1.372 |
| C7:C8 | 1.420 |
| C8:C9 | 1.364 |
| C9:S10 | 1.714 |
| S10:C6 | 1.726 |

| angle | value (degrees) |
| --- | --- |
| C1-C2-C3 | 110.3 |
| C1-C2-C4 | 110.5 |
| C3-C2-C4 | 110.6 |
| C2-C4-C5 | 124.5 |
| C4-C5-C6 | 126.2 |
| C5-C6-C7 | 126.5 |
| C5-C6-S10 | 123.1 |
| C7-C6-S10 | 110.4 |
| C6-C7-C8 | 113.3 |
| C7-C8-C9 | 112.2 |
| C8-C9-S10 | 111.7 |
| C9-S10-C6 | 92.3 |

### c1cc(C2CC2)cs1

| bond | length (Å) |
| --- | --- |
| C1:C2 | 1.364 |
| C2:C3 | 1.428 |
| C3-C4 | 1.482 |
| C4-C5 | 1.500 |
| C5-C6 | 1.502 |
| C3:C7 | 1.368 |
| C7:S8 | 1.712 |
| S8:C1 | 1.711 |
| C6-C4 | 1.509 |

| angle | value (degrees) |
| --- | --- |
| C2-C1-S8 | 111.5 |
| C1-C2-C3 | 113.0 |
| C2-C3-C4 | 123.1 |
| C2-C3-C7 | 111.3 |
| C4-C3-C7 | 125.5 |
| C3-C4-C5 | 120.9 |
| C3-C4-C6 | 119.4 |
| C5-C4-C6 | 59.9 |
| C4-C5-C6 | 60.3 |
| C5-C6-C4 | 59.7 |
| C3-C7-S8 | 112.3 |
| C7-S8-C1 | 91.9 |

### Nc1nccnn1

| bond | length (Å) |
| --- | --- |
| N1-C2 | 1.357 |
| C2:N3 | 1.344 |
| N3:C4 | 1.320 |
| C4:C5 | 1.392 |
| C5:N6 | 1.329 |
| N6:N7 | 1.323 |
| N7:C2 | 1.343 |

| angle | value (degrees) |
| --- | --- |
| N1-C2-N3 | 117.3 |
| N1-C2-N7 | 116.2 |
| N3-C2-N7 | 126.5 |
| C2-N3-C4 | 114.2 |
| N3-C4-C5 | 121.4 |
| C4-C5-N6 | 121.1 |
| C5-N6-N7 | 118.9 |
| N6-N7-C2 | 118.0 |

### N[C@H](O)/C=C/[C@@H]1CO1

| bond | length (Å) |
| --- | --- |
| N1-C2 | 1.455 |
| C2-O3 | 1.408 |
| C2-C4 | 1.499 |
| C4=C5 | 1.331 |
| C5-C6 | 1.479 |
| C6-C7 | 1.467 |
| C7-O8 | 1.428 |
| O8-C6 | 1.426 |

| angle | value (degrees) |
| --- | --- |
| N1-C2-O3 | 108.8 |
| N1-C2-C4 | 113.8 |
| O3-C2-C4 | 108.9 |
| C2-C4-C5 | 124.5 |
| C4-C5-C6 | 122.9 |
| C5-C6-C7 | 121.4 |
| C5-C6-O8 | 117.0 |
| C7-C6-O8 | 59.1 |
| C6-C7-O8 | 59.0 |
| C7-O8-C6 | 61.9 |

### CC(C)(C)COC[N+](=O)[O-]

| bond | length (Å) |
| --- | --- |
| C1-C2 | 1.526 |
| C2-C3 | 1.526 |
| C2-C4 | 1.526 |
| C2-C5 | 1.519 |
| C5-O6 | 1.431 |
| O6-C7 | 1.358 |
| C7-N8 | 1.531 |
| N8=O9 | 1.214 |
| N8-O10 | 1.220 |

| angle | value (degrees) |
| --- | --- |
| C1-C2-C3 | 109.8 |
| C1-C2-C4 | 110.2 |
| C1-C2-C5 | 109.9 |
| C3-C2-C4 | 109.8 |
| C3-C2-C5 | 107.2 |
| C4-C2-C5 | 109.7 |
| C2-C5-O6 | 109.4 |
| C5-O6-C7 | 113.9 |
| O6-C7-N8 | 112.9 |
| C7-N8-O9 | 118.9 |
| C7-N8-O10 | 114.7 |
| O9-N8-O10 | 126.4 |